Calculated bonds broken and formed (isolated molecules, 298.15 K, bond dissociation enthalpies in kcal/mol, from a machine-learned potential, ±0.6 kcal/mol)

CC(=O)Nc1ccc2cc(C#N)oc2c1 + ClCl → Cl + N#Cc1cc2ccc(NC(=O)CCl)cc2o1
Broken: H-C in CC(=O)Nc1ccc2cc(C#N)oc2c1 97.9, Cl-Cl in ClCl 57.8
Formed: H-Cl in Cl 103.0, C-Cl in N#Cc1cc2ccc(NC(=O)CCl)cc2o1 79.5
ΔH = 155.7 - 182.5 = -26.8 kcal/mol

CC(=O)Nc1ccc2cc(C(C)=O)oc2c1 + BrBr → CC(=O)Nc1ccc2cc(Br)oc2c1 + CC(=O)Br
Broken: C-C in CC(=O)Nc1ccc2cc(C(C)=O)oc2c1 106.4, Br-Br in BrBr 46.0
Formed: C-Br in CC(=O)Nc1ccc2cc(Br)oc2c1 86.1, C-Br in CC(=O)Br 69.3
ΔH = 152.4 - 155.4 = -3.0 kcal/mol

CC(=O)Nc1ccc2cc(C)oc2c1 + Br → CC(=O)Br + Cc1cc2ccc(N)cc2o1
Broken: C-N in CC(=O)Nc1ccc2cc(C)oc2c1 80.8, Br-H in Br 87.2
Formed: C-Br in CC(=O)Br 69.3, N-H in Cc1cc2ccc(N)cc2o1 88.1
ΔH = 168.0 - 157.4 = 10.6 kcal/mol